Electron affinities of radicals, computed (gas phase, 298.15 K, machine-learned potential, ±0.5 kcal/mol)

radical,anion,electron affinity (kcal/mol)
CSc1cccc2ccc(C[NH])cc12,CSc1cccc2ccc(C[NH-])cc12,29.8
CC[C](N)C(=O)OCO,CC[C-](N)C(=O)OCO,30.2
CCC([NH])C(=O)OCO,CCC([NH-])C(=O)OCO,33.8
C=CC(=O)O[CH]C=O,C=CC(=O)O[CH-]C=O,47.5
O=C[C]1C(=O)NC(=O)C1C1CC1,O=C[C-]1C(=O)NC(=O)C1C1CC1,75.4
O=CC1C(=O)[N]C(=O)C1C1CC1,O=CC1C(=O)[N-]C(=O)C1C1CC1,101.6
O=CC1[C](C2CC2)C(=O)NC1=O,O=CC1C(=O)NC(=O)[C-]1C1CC1,51.1